**Enthalpies of isomers (computed, isolated molecules, 298.15 K, machine-learned potential, ±1.1 kJ/mol)**

**C15H29N3O2Si**

| isomer | ΔH relative to the lowest isomer listed (kJ/mol) |
| --- | --- |
| C[Si](C)(C)NC(=O)[C@H]1[C@@H](NCC2CCCCC2)[C@H]1C(N)=O | 8 |
| C[Si](C)(C)NC(=O)[C@H]1[C@H](NCC2CCCCC2)[C@@H]1C(N)=O | 5 |
| C[Si](C)(C)NC(=O)[C@H]1[C@H](NCC2CCCCC2)[C@H]1C(N)=O | 4 |
| C[Si](C)(C)NC(=O)[C@H]1[C@@H](NCC2CCCCC2)[C@@H]1C(N)=O | 0 |

**C7H10F2O3**

| isomer | ΔH relative to the lowest isomer listed (kJ/mol) |
| --- | --- |
| O=C(/C=C\CCO)OCC(F)F | 7 |
| O=C(/C=C/CCO)OCC(F)F | 0 |